Calculated positions (bohr) and forces (hartree/bohr, ±0.00018), a distorted molecule. Atoms in the order of the SMILES, hydrogens last

CP(C)C(=O)CCC(=O)c1ccc(C#N)cc1

Energy above the relaxed shape: 0.0062 hartree

atom x y z Fx Fy Fz
C1 -0.804 -5.202 6.931 -0.0001 0.0002 -0.0004
P2 1.193 -2.406 7.286 0.0000 -0.0001 0.0003
C3 -1.210 0.096 7.544 -0.0005 -0.0005 -0.0001
C4 2.096 -2.017 3.926 0.0000 0.0000 -0.0005
O5 2.025 -3.778 2.454 0.0000 0.0001 0.0002
C6 3.167 0.524 3.120 -0.0004 -0.0005 0.0000
C7 2.958 0.885 0.287 -0.0003 0.0002 0.0008
C8 0.226 1.100 -0.527 0.0003 0.0002 0.0001
O9 -1.476 1.085 1.013 0.0001 0.0000 -0.0003
C10 -0.349 1.362 -3.285 0.0019 -0.0004 0.0016
C11 1.546 1.375 -5.116 0.0489 -0.0049 0.0132
C12 0.937 1.637 -7.652 0.0024 -0.0001 -0.0006
C13 -1.588 1.887 -8.362 -0.0002 -0.0001 0.0006
C14 -2.226 2.169 -10.982 0.0001 0.0001 0.0000
N15 -2.739 2.405 -13.096 0.0000 -0.0001 -0.0001
C16 -3.500 1.870 -6.540 -0.0009 0.0002 -0.0001
C17 -2.872 1.607 -4.014 0.0003 0.0002 -0.0011
H18 0.369 -6.799 6.386 0.0000 0.0000 0.0001
H19 -1.693 -5.619 8.739 0.0000 -0.0001 0.0001
H20 -2.249 -4.920 5.492 0.0002 -0.0001 0.0001
H21 -0.314 1.938 7.700 0.0003 0.0005 0.0001
H22 -2.508 0.103 5.947 0.0002 0.0001 -0.0001
H23 -2.262 -0.234 9.283 0.0000 0.0000 0.0000
H24 2.213 2.039 4.133 0.0000 0.0001 0.0001
H25 5.147 0.547 3.702 0.0002 0.0001 0.0000
H26 3.963 2.581 -0.321 0.0000 0.0000 0.0000
H27 3.807 -0.715 -0.696 0.0002 -0.0002 0.0000
H28 3.703 1.158 -4.528 -0.0528 0.0054 -0.0147
H29 2.396 1.648 -9.079 -0.0002 0.0000 0.0000
H30 -5.448 2.064 -7.119 0.0004 -0.0001 0.0002
H31 -4.314 1.592 -2.571 -0.0001 -0.0001 0.0004